## Enthalpies of isomers (calculated, isolated molecules, 298.15 K, machine-learned potential, ±1.9 kJ/mol)

### C10H12N2O

isomer: ΔH relative to the lowest isomer listed (kJ/mol)
C=Cc1cccc(NCC(N)=O)c1: 0.0
C=CCC(=O)Nc1cccc(N)c1: 1.8
C=CCNc1cccc(C(N)=O)c1: 15.9
COc1cc2cccc(CN)c2[nH]1: 25.3
CN(C)COc1cccc(C#N)c1: 97.0
CN(C)c1cccc(OCC#N)c1: 128.5

### C19H26F2NPS

CSC[C@@H]1C[C@H](/C=N/c2ccc(P(C)C)cc2C(F)F)[C@H]2CC[C@@H]12: 0.0
CSC[C@@H]1C[C@@H](/C=N\c2ccc(P(C)C)cc2C(F)F)[C@H]2CC[C@@H]12: 5.4
CSC[C@@H]1C[C@H](/C=N\c2ccc(P(C)C)cc2C(F)F)[C@H]2CC[C@@H]12: 8.3
CSC[C@@H]1C[C@H](/C=N/c2ccc(P(C)C)cc2C(F)F)[C@@H]2CC[C@@H]12: 74.8